# Heats of reaction (computed, gas phase, 298.15 K, ±2 kJ/mol)

| reaction | reaction enthalpy (kJ/mol) | ΔG (kJ/mol) | log10 K |
| --- | --- | --- | --- |
| ClC1(C2CCN=N2)CC1 + Cl -> C1CC(C2CC2)N=N1 + ClCl | 126.3 | 123.3 | -21.6 |
| CC(C)C(Cl)N=CCO + Cl -> CC(C)CN=CCO + ClCl | 126.7 | 124.1 | -21.7 |
| ClC1(C2CO2)NC1C1CC1 + Cl -> C1CC1C1NC1C1CO1 + ClCl | 126.0 | 123.2 | -21.6 |
| OCC1(Cl)CN=NN1 + Cl -> OCC1CN=NN1 + ClCl | 141.9 | 138.7 | -24.3 |
| O=C1C=CN1 + Cl -> O=C1NCC1Cl | -110.7 | -67.7 | 11.9 |
| CC + O=CNCO[SiH3] -> CC(=O)NCO[SiH3] + C | -41.3 | -40.9 | 7.2 |
| CC(=O)CS + CC=O -> CC(=O)C(=O)CS + C | -18.9 | -8.9 | 1.6 |
| CS(=O)(=O)C1(Cl)CCNC1 + Cl -> CS(=O)(=O)C1CCNC1 + ClCl | 115.3 | 113.3 | -19.9 |